Calculated isomers of C16H31N3O3 (isolated molecules, 298.15 K, from a machine-learned potential, ±0.9 kcal/mol):

{"isomer": "CO[C@@]1(CO)OC[C@H]2[C@@H]3NCN[C@@H]3N[C@H]2C[C@H](C)[C@H]1C(C)C", "delta_h_relative_to_the_lowest_isomer_listed_kcal_per_mol": 25.1}
{"isomer": "CN(C)[C@@]1(C(=O)O)CCC[C@@H](CN[C@@]2(N(C)C)CCCO2)C1", "delta_h_relative_to_the_lowest_isomer_listed_kcal_per_mol": 0.0}